# Enthalpies of homolysis, computed (isolated molecules, 298.15 K, machine-learned potential, ±1.9 kJ/mol)

## CCC(=O)C=CCCl

bond: radicals formed; enthalpy of homolysis (kJ/mol)
C-H: CCC(=O)[C]=CCCl + [H] (hydrogen atom); 461
C-H: CCC(=O)C=[C]CCl + [H] (hydrogen atom); 452
C-H: [CH2]CC(=O)C=CCCl + [H] (hydrogen atom); 425
C-C: [CH]=CC(=O)CC + [CH2]Cl; 414
C-C: CC[C]=O + [CH]=CCCl; 404
C-H: C[CH]C(=O)C=CCCl + [H] (hydrogen atom); 379
C-C: [CH3] (methyl radical) + [CH2]C(=O)C=CCCl; 352
C-C: [CH2]C (ethyl radical) + O=[C]C=CCCl; 352
C-H: CCC(=O)C=C[CH]Cl + [H] (hydrogen atom); 338
C-Cl: [CH2]C=CC(=O)CC + [Cl] (chlorine atom); 277

## CCC(=O)C=CCN

C-H: CCC(=O)[C]=CCN + [H] (hydrogen atom); 459
C-H: CCC(=O)C=[C]CN + [H] (hydrogen atom); 449
C-H: [CH2]CC(=O)C=CCN + [H] (hydrogen atom); 425
N-H: CCC(=O)C=CC[NH] + [H] (hydrogen atom); 421
C-C: CC[C]=O + [CH]=CCN; 405
C-C: [CH]=CC(=O)CC + [CH2]N; 393
C-H: C[CH]C(=O)C=CCN + [H] (hydrogen atom); 380
C-C: [CH3] (methyl radical) + [CH2]C(=O)C=CCN; 352
C-C: [CH2]C (ethyl radical) + NCC=C[C]=O; 348
C-H: CCC(=O)C=C[CH]N + [H] (hydrogen atom); 304
C-N: [CH2]C=CC(=O)CC + [NH2] (amino radical); 286

## CCC(=O)C=CCOC

C-H: CCC(=O)[C]=CCOC + [H] (hydrogen atom); 463
C-H: CCC(=O)C=[C]COC + [H] (hydrogen atom); 460
C-H: [CH2]CC(=O)C=CCOC + [H] (hydrogen atom); 425
C-C: [CH]=CC(=O)CC + [CH2]OC; 409
C-C: CC[C]=O + [CH]=CCOC; 406
C-H: [CH2]OCC=CC(=O)CC + [H] (hydrogen atom); 404
C-H: C[CH]C(=O)C=CCOC + [H] (hydrogen atom); 380
C-O: CCC(=O)C=CC[O] + [CH3] (methyl radical); 352
C-C: [CH3] (methyl radical) + [CH2]C(=O)C=CCOC; 352
C-C: [CH2]C (ethyl radical) + COCC=C[C]=O; 349
C-H: CCC(=O)C=C[CH]OC + [H] (hydrogen atom); 321
C-O: [CH2]C=CC(=O)CC + C[O] (methoxy radical); 285

## CCC(=O)C=CCS

C-H: CCC(=O)[C]=CCS + [H] (hydrogen atom); 459
C-H: CCC(=O)C=[C]CS + [H] (hydrogen atom); 452
C-H: [CH2]CC(=O)C=CCS + [H] (hydrogen atom); 426
C-C: CC[C]=O + [CH]=CCS; 404
C-C: [CH]=CC(=O)CC + [CH2]S; 397
C-H: C[CH]C(=O)C=CCS + [H] (hydrogen atom); 380
S-H: CCC(=O)C=CC[S] + [H] (hydrogen atom); 367
C-C: [CH3] (methyl radical) + [CH2]C(=O)C=CCS; 355
C-C: [CH2]C (ethyl radical) + O=[C]C=CCS; 350
C-H: CCC(=O)C=C[CH]S + [H] (hydrogen atom); 329
C-S: [CH2]C=CC(=O)CC + [SH] (sulfanyl radical); 240

## CCC=CC(=O)CBr

C-H: CCC=[C]C(=O)CBr + [H] (hydrogen atom); 454
C-H: CC[C]=CC(=O)CBr + [H] (hydrogen atom); 450
C-H: [CH2]CC=CC(=O)CBr + [H] (hydrogen atom); 428
C-C: [CH2]C (ethyl radical) + [CH]=CC(=O)CBr; 426
C-C: [CH]=CCC + O=[C]CBr; 406
C-H: CCC=CC(=O)[CH]Br + [H] (hydrogen atom); 383
C-H: C[CH]C=CC(=O)CBr + [H] (hydrogen atom); 341
C-C: CCC=C[C]=O + [CH2]Br; 338
C-C: [CH3] (methyl radical) + [CH2]C=CC(=O)CBr; 303
C-Br: [CH2]C(=O)C=CCC + [Br] (bromine atom); 263

## CCC=CC(=O)CCO

C-H: CCC=[C]C(=O)CCO + [H] (hydrogen atom); 459
O-H: CCC=CC(=O)CC[O] + [H] (hydrogen atom); 450
C-H: CC[C]=CC(=O)CCO + [H] (hydrogen atom); 449
C-H: [CH2]CC=CC(=O)CCO + [H] (hydrogen atom); 426
C-C: [CH2]C (ethyl radical) + [CH]=CC(=O)CCO; 425
C-C: [CH]=CCC + O=[C]CCO; 413
C-O: [CH2]CC(=O)C=CCC + [OH] (hydroxyl radical); 403
C-H: CCC=CC(=O)C[CH]O + [H] (hydrogen atom); 397
C-H: CCC=CC(=O)[CH]CO + [H] (hydrogen atom); 391
C-C: CCC=C[C]=O + [CH2]CO; 359
C-C: [CH2]C(=O)C=CCC + [CH2]O; 349
C-H: C[CH]C=CC(=O)CCO + [H] (hydrogen atom); 343
C-C: [CH3] (methyl radical) + [CH2]C=CC(=O)CCO; 304

## CCC=CC(=O)CO

C-H: CCC=[C]C(=O)CO + [H] (hydrogen atom); 460
O-H: CCC=CC(=O)C[O] + [H] (hydrogen atom); 453
C-H: CC[C]=CC(=O)CO + [H] (hydrogen atom); 450
C-H: [CH2]CC=CC(=O)CO + [H] (hydrogen atom); 428
C-C: [CH2]C (ethyl radical) + [CH]=CC(=O)CO; 425
C-C: [CH]=CCC + O=[C]CO; 421
C-O: [CH2]C(=O)C=CCC + [OH] (hydroxyl radical); 379
C-C: CCC=C[C]=O + [CH2]O; 344
C-H: C[CH]C=CC(=O)CO + [H] (hydrogen atom); 339
C-H: CCC=CC(=O)[CH]O + [H] (hydrogen atom); 335
C-C: [CH3] (methyl radical) + [CH2]C=CC(=O)CO; 304

## CCC=CC(=O)COC

C-H: CCC=[C]C(=O)COC + [H] (hydrogen atom); 457
C-H: CC[C]=CC(=O)COC + [H] (hydrogen atom); 451
C-H: [CH2]CC=CC(=O)COC + [H] (hydrogen atom); 427
C-C: [CH2]C (ethyl radical) + [CH]=CC(=O)COC; 424
C-C: [CH]=CCC + COC[C]=O; 405
C-H: [CH2]OCC(=O)C=CCC + [H] (hydrogen atom); 403
C-H: CCC=CC(=O)[CH]OC + [H] (hydrogen atom); 350
C-O: CCC=CC(=O)C[O] + [CH3] (methyl radical); 346
C-H: C[CH]C=CC(=O)COC + [H] (hydrogen atom); 339
C-C: CCC=C[C]=O + [CH2]OC; 326
C-O: [CH2]C(=O)C=CCC + C[O] (methoxy radical); 325
C-C: [CH3] (methyl radical) + [CH2]C=CC(=O)COC; 300